Binding of pairs of molecules, computed (isolated molecules, best geometry found, against the relaxed molecules far apart, machine-learned potential, ±0.1 kcal/mol)

| pair | energy gained on contact (kcal/mol) | closest contact |
| --- | --- | --- |
| C=NC(=O)C[SiH3] with benzene (c1ccccc1) | 4.4 | H···C 2.78 Å |
| C/C=C/F with uracil (O=c1cc[nH]c(=O)[nH]1) | 6.7 | F···H 1.96 Å |
| ClCC1CC1 with chloroform (ClC(Cl)Cl) | 4.5 | Cl···H 2.60 Å |
| formamide (NC=O) with indole (c1ccc2[nH]ccc2c1) | 8.3 | O···H 1.96 Å |
| O[C@@H](Cl)CS with bromomethane (CBr) | 2.6 | H···Br 2.57 Å |
| [C-]#[N+]CC#N with dimethyl ether (COC) | 6.4 | H···O 2.37 Å |
| COC(=O)C=S with c1cnc[nH]1 | 7.7 | O···H 2.01 Å |
| fluoroform (FC(F)F) with dimethyl sulfoxide (CS(C)=O) | 6.5 | H···O 2.17 Å |
| SC/C=C/Br with chlorobenzene (Clc1ccccc1) | 5.8 | H···C 2.82 Å |
| NCCC=O with uracil (O=c1cc[nH]c(=O)[nH]1) | 11.5 | N···H 1.93 Å |
| NC[C@@H](Cl)C=O with fluoroform (FC(F)F) | 3.8 | O···H 2.42 Å |
| CCCB(O)O with trimethylamine (CN(C)C) | 10.6 | H···N 1.79 Å |

25
C=NC(=O)C[SiH3] and c1ccccc1, energy gained on contact 4.4 kcal/mol
C 2.5396 -2.0900 0.0724
N 1.9518 -1.2966 -0.7247
C 0.8476 -1.8338 -1.4446
O 0.9527 -2.8304 -2.1206
C -0.3831 -0.9943 -1.3557
Si -0.3485 0.4320 -2.5863
H 3.4085 -1.7394 0.6179
H 2.2085 -3.1172 0.2278
H -0.4802 -0.5618 -0.3588
H -1.2473 -1.6186 -1.5777
H 0.7970 1.3187 -2.3191
H -1.6034 1.1961 -2.4509
H -0.2500 -0.1047 -3.9562
C -2.0855 0.9757 1.5142
C -1.2978 0.1073 2.2641
C 0.0878 0.2357 2.2480
C 0.6866 1.2312 1.4822
C -0.1013 2.1027 0.7371
C -1.4871 1.9747 0.7525
H -3.1616 0.8750 1.5245
H -1.7625 -0.6671 2.8581
H 0.6995 -0.4415 2.8278
H 1.7630 1.3217 1.4570
H 0.3641 2.8747 0.1407
H -2.0985 2.6498 0.1704

21
C/C=C/F and O=c1cc[nH]c(=O)[nH]1, energy gained on contact 6.7 kcal/mol
C 1.1822 -1.5615 4.0938
C 0.0489 -0.7853 3.5043
C -0.0281 -0.5343 2.2092
F -1.0768 0.1831 1.7071
H 1.7272 -0.9594 4.8202
H 0.8184 -2.4478 4.6121
H 1.8808 -1.8800 3.3227
H -0.7327 -0.4136 4.1540
H 0.6589 -0.8281 1.4294
O 0.3590 0.9416 -5.0271
C -0.0197 0.8958 -3.8764
C -1.1951 1.5580 -3.3346
C -1.4935 1.4158 -2.0317
N -0.7239 0.6618 -1.1836
C 0.4077 -0.0051 -1.5914
O 1.0908 -0.6722 -0.8411
N 0.6934 0.1544 -2.9273
H -1.8006 2.1507 -3.9974
H -2.3525 1.8846 -1.5769
H -0.9611 0.5669 -0.2073
H 1.5168 -0.3251 -3.2579

17
ClCC1CC1 and ClC(Cl)Cl, energy gained on contact 4.5 kcal/mol
Cl 1.2997 0.3829 -1.7527
C -0.3983 0.4314 -1.1531
C -0.9985 -0.9321 -1.1204
C -2.0742 -1.1940 -0.1000
C -0.7169 -1.8210 0.0527
H -0.9272 1.1022 -1.8236
H -0.3607 0.8708 -0.1590
H -1.1094 -1.4104 -2.0831
H -2.9005 -1.8221 -0.3931
H -2.3309 -0.3875 0.5712
H -0.6228 -2.8796 -0.1301
H -0.0681 -1.4283 0.8217
Cl 3.8255 2.1518 2.0652
C 2.2648 1.7654 1.3573
Cl 1.3489 3.2280 1.0095
Cl 1.3434 0.6960 2.4159
H 2.4251 1.2465 0.4216